## Calculated conformers (isolated molecules, atoms numbered as in the SMILES, hydrogens last, from a machine-learned potential, ±0.1 kcal/mol)

### C=C(C)CCCl

conformer: shape, ΔE (kcal/mol)
- 1: C1-C2-C4-C5 -127°; C2-C4-C5-Cl6 60°, 0.00
- 2: C1-C2-C4-C5 -1°; C2-C4-C5-Cl6 -179°, 0.02
- 3: C1-C2-C4-C5 -108°; C2-C4-C5-Cl6 180°, 0.04
- 4: C1-C2-C4-C5 -4°; C2-C4-C5-Cl6 -71°, 0.64
- 5: C1-C2-C4-C5 110°; C2-C4-C5-Cl6 78°, 1.20

### N#C[C@H]1COC(=O)[C@@H]1CC(=O)O

- 1: C6-C8-C9-C10 -57°; C8-C9-C10-O11 -7°; C9-C10-O12-H19 -180°, 0.00
- 2: C6-C8-C9-C10 -61°; C8-C9-C10-O11 -2°; C9-C10-O12-H19 -179°, 1.28
- 3: C6-C8-C9-C10 75°; C8-C9-C10-O11 28°; C9-C10-O12-H19 -178°, 1.99
- 4: C6-C8-C9-C10 -48°; C8-C9-C10-O11 159°; C9-C10-O12-H19 178°, 2.65
- 5: C6-C8-C9-C10 176°; C8-C9-C10-O11 -86°; C9-C10-O12-H19 -174°, 2.65

### CS[C@H]1CNC[C@H](C(=O)N[C@H]2SCC[C@@H]3CCN[C@H]32)C1

- 1: C1-S2-C3-C4 -73°; C6-C7-C8-O9 160°; C7-C8-N10-C11 -164°; C8-N10-C11-S12 87°; S2 on C3 equatorial; C8 on C7 axial; N10 on C11 axial; C16 on C15 equatorial; N18 on C19 equatorial; hydrogen bond N10-H···N5 1.98 Å, 0.00
- 2: C1-S2-C3-C4 73°; C6-C7-C8-O9 -56°; C7-C8-N10-C11 168°; C8-N10-C11-S12 157°, 6.09
- 3: C1-S2-C3-C4 -39°; C6-C7-C8-O9 -82°; C7-C8-N10-C11 -13°; C8-N10-C11-S12 77°; S2 on C3 axial; C8 on C7 equatorial; N10 on C11 axial; C16 on C15 equatorial; N18 on C19 equatorial, 8.46
- 4: C1-S2-C3-C4 67°; C6-C7-C8-O9 -116°; C7-C8-N10-C11 -165°; C8-N10-C11-S12 146°; hydrogen bond N18-H···O9 2.08 Å, 10.15
- 5: C1-S2-C3-C4 -57°; C6-C7-C8-O9 -84°; C7-C8-N10-C11 -162°; C8-N10-C11-S12 85°, 10.89

### CS[C@H]1CNC[C@H](C(=O)N[C@@H]2SCC[C@@H]3CCN[C@@H]32)C1

- 1: C1-S2-C3-C4 56°; C6-C7-C8-O9 -56°; C7-C8-N10-C11 179°; C8-N10-C11-S12 -93°; S2 on C3 axial; C8 on C7 equatorial; N10 on C11 equatorial; C16 on C15 equatorial; N18 on C19 axial, 0.00
- 2: C1-S2-C3-C4 71°; C6-C7-C8-O9 131°; C7-C8-N10-C11 179°; C8-N10-C11-S12 -96°; hydrogen bond N10-H···N5 2.25 Å, 3.57
- 3: C1-S2-C3-C4 161°; C6-C7-C8-O9 -101°; C7-C8-N10-C11 -174°; C8-N10-C11-S12 -100°, 3.60
- 4: C1-S2-C3-C4 -57°; C6-C7-C8-O9 -25°; C7-C8-N10-C11 172°; C8-N10-C11-S12 -86°, 5.90

### CS[C@H]1CNC[C@@H](C(=O)N[C@H]2SCC[C@H]3CCN[C@H]32)C1

- 1: C1-S2-C3-C4 71°; C6-C7-C8-O9 66°; C7-C8-N10-C11 -175°; C8-N10-C11-S12 107°; S2 on C3 equatorial; C8 on C7 equatorial; N10 on C11 equatorial; C16 on C15 equatorial; N18 on C19 axial, 0.00
- 2: C1-S2-C3-C4 -69°; C6-C7-C8-O9 62°; C7-C8-N10-C11 -173°; C8-N10-C11-S12 100°; S2 on C3 equatorial; C8 on C7 equatorial; N10 on C11 equatorial; C16 on C15 equatorial; N18 on C19 axial, 0.09
- 3: C1-S2-C3-C4 173°; C6-C7-C8-O9 63°; C7-C8-N10-C11 -174°; C8-N10-C11-S12 102°; S2 on C3 equatorial; C8 on C7 equatorial; N10 on C11 equatorial; C16 on C15 equatorial; N18 on C19 axial, 0.11
- 4: C1-S2-C3-C4 68°; C6-C7-C8-O9 68°; C7-C8-N10-C11 -174°; C8-N10-C11-S12 142°; hydrogen bond N18-H···O9 2.11 Å, 0.16
- 5: C1-S2-C3-C4 71°; C6-C7-C8-O9 -64°; C7-C8-N10-C11 -174°; C8-N10-C11-S12 102°, 0.42

### NCc1cccc(CO)c1

- 1: H11-N1-C2-C3 -66°; N1-C2-C3-C4 142°; C6-C7-C8-O9 54°; C7-C8-O9-H20 54°, 0.00
- 2: H11-N1-C2-C3 177°; N1-C2-C3-C4 -40°; C6-C7-C8-O9 -127°; C7-C8-O9-H20 53°, 0.01
- 3: H11-N1-C2-C3 178°; N1-C2-C3-C4 135°; C6-C7-C8-O9 -64°; C7-C8-O9-H20 -53°, 0.04
- 4: H11-N1-C2-C3 58°; N1-C2-C3-C4 92°; C6-C7-C8-O9 -130°; C7-C8-O9-H20 56°, 0.09
- 5: H11-N1-C2-C3 -66°; N1-C2-C3-C4 142°; C6-C7-C8-O9 -20°; C7-C8-O9-H20 172°, 1.01